Calculated bond lengths and angles of C#C[C@@H]1C[C@@H]2C[C@@H](S(C)(=O)=O)CC[C@]2(C#C)C1 (isolated molecules, atoms numbered as in the SMILES, hydrogens last)

bond	length (Å)
C1#C2	1.206
C2-C3	1.461
C3-C4	1.554
C4-C5	1.530
C5-C6	1.526
C6-C7	1.526
C7-S8	1.785
S8-C9	1.769
S8=O10	1.435
S8=O11	1.436
C7-C12	1.525
C12-C13	1.525
C13-C14	1.539
C14-C15	1.463
C15#C16	1.207
C14-C17	1.536
C17-C3	1.554
C14-C5	1.546

angle	value (degrees)
C1-C2-C3	178.8
C2-C3-C4	112.1
C2-C3-C17	112.9
C4-C3-C17	105.6
C3-C4-C5	105.5
C4-C5-C6	115.7
C4-C5-C14	103.5
C6-C5-C14	113.5
C5-C6-C7	111.4
C6-C7-S8	112.0
C6-C7-C12	112.2
S8-C7-C12	112.5
C7-S8-C9	105.8
C7-S8-O10	107.6